Bonds broken and formed, computed (isolated molecules, 298.15 K, bond dissociation enthalpies in kcal/mol, from a machine-learned potential, ±0.6 kcal/mol)

CC(=O)COC(=O)CC(=O)N=[N+]=[N-] + O (water) -> CC(=O)COC(=O)O + CC(=O)N=[N+]=[N-]: ΔH -4.2 kcal/mol
  broken: C-C in CC(=O)COC(=O)CC(=O)N=[N+]=[N-] 87.6, O-H in O (water) 118.6
  formed: C-O in CC(=O)COC(=O)O 112.8, C-H in CC(=O)N=[N+]=[N-] 97.6

CC(=O)COC(=O)CC(C)(C)C + ClCl (chlorine) -> CC(C)(C)CC(=O)OCCl + CC(=O)Cl (acetyl chloride): ΔH -26.8 kcal/mol
  broken: C-C in CC(=O)COC(=O)CC(C)(C)C 82.4, Cl-Cl in ClCl (chlorine) 57.8
  formed: C-Cl in CC(C)(C)CC(=O)OCCl 82.8, C-Cl in CC(=O)Cl (acetyl chloride) 84.2

CC(=O)COC(=O)CC(N)=O + O (water) -> CC(=O)COO + NC(=O)CC=O: ΔH 85.2 kcal/mol
  broken: O-C in CC(=O)COC(=O)CC(N)=O 101.6, O-H in O (water) 118.6
  formed: O-O in CC(=O)COO 44.8, C-H in NC(=O)CC=O 90.2

CC(=O)COC(=O)CC1CC1 + BrBr (bromine) -> BrC1CC1 (bromocyclopropane) + CC(=O)COC(=O)CBr: ΔH 0.5 kcal/mol
  broken: C-C in CC(=O)COC(=O)CC1CC1 95.0, Br-Br in BrBr (bromine) 46.0
  formed: C-Br in BrC1CC1 (bromocyclopropane) 77.5, C-Br in CC(=O)COC(=O)CBr 63.0

CC(=O)COC(=O)CCN + OO (hydrogen peroxide) -> CO (methanol) + NCCC(=O)OCC(=O)O: ΔH -66.4 kcal/mol
  broken: C-C in CC(=O)COC(=O)CCN 86.3, O-O in OO (hydrogen peroxide) 50.1
  formed: C-O in CO (methanol) 91.8, C-O in NCCC(=O)OCC(=O)O 111.0